Calculated tautomeric equilibria (isolated molecules, 298.15 K, from a machine-learned potential, ±3 kJ/mol):

{"tautomer_a": "O=C(O)C1(C(O)=Cc2nncs2)COc2ncnnc21", "tautomer_b": "O=C(O)C1(C(=O)Cc2nncs2)COc2ncnnc21", "delta_h_a_to_b_kj_per_mol": 5.5, "delta_g_a_to_b_kj_per_mol": 2.1}
{"tautomer_a": "O=C(O)C1(C(=O)C=C2NN=CS2)COc2ncnnc21", "tautomer_b": "O=C(O)C1(C(=O)Cc2nncs2)COc2ncnnc21", "delta_h_a_to_b_kj_per_mol": -1.1, "delta_g_a_to_b_kj_per_mol": -5.0}
{"tautomer_a": "OC(O)=C1CC(C(F)(F)F)CCS1", "tautomer_b": "O=C(O)C1CC(C(F)(F)F)CCS1", "delta_h_a_to_b_kj_per_mol": -80.1, "delta_g_a_to_b_kj_per_mol": -79.4}
{"tautomer_a": "OC(O)=C1CC(S)(Br)CC(Br)(C(F)(F)F)S1", "tautomer_b": "O=C(O)C1CC(S)(Br)CC(Br)(C(F)(F)F)S1", "delta_h_a_to_b_kj_per_mol": -70.0, "delta_g_a_to_b_kj_per_mol": -70.1}